# Conformers, computed (gas phase, atoms numbered as in the SMILES, hydrogens last, ±0.004 eV)

## c1cc([C@@H]2CO2)[nH]n1

conformer	shape	ΔE (eV)
1	C2-C3-C4-C5 -120°	0.000
2	C2-C3-C4-C5 48°	0.087

## c1ccc(-c2cc(C3CC3)[nH]n2)cc1

conformer	shape	ΔE (eV)
1	C3-C4-C5-C6 178°; C6-C7-C8-C9 100°	0.000
2	C3-C4-C5-C6 -1°; C6-C7-C8-C9 35°	0.006
3	C3-C4-C5-C6 -10°; C6-C7-C8-C9 -118°	0.035

## c1ccc(Cc2cc(C3CCC3)[nH]n2)cc1

conformer	shape	ΔE (eV)
1	C3-C4-C5-C6 122°; C4-C5-C6-C7 -62°; C7-C8-C9-C10 -62°	0.000
2	C3-C4-C5-C6 58°; C4-C5-C6-C7 73°; C7-C8-C9-C10 -12°	0.005
3	C3-C4-C5-C6 -117°; C4-C5-C6-C7 59°; C7-C8-C9-C10 123°	0.007
4	C3-C4-C5-C6 71°; C4-C5-C6-C7 65°; C7-C8-C9-C10 -9°	0.040

## c1ccc(Oc2cc(-c3ccncc3)n[nH]2)cc1

conformer	shape	ΔE (eV)
1	C3-C4-O5-C6 113°; C4-O5-C6-C7 -8°; C7-C8-C9-C10 180°	0.000
2	C3-C4-O5-C6 -166°; C4-O5-C6-C7 -106°; C7-C8-C9-C10 174°	0.016
3	C3-C4-O5-C6 81°; C4-O5-C6-C7 -175°; C7-C8-C9-C10 -179°	0.064

## c1ccc(Oc2cc[nH]n2)cc1

conformer	shape	ΔE (eV)
1	C3-C4-O5-C6 136°; C4-O5-C6-C7 165°	0.000
2	C3-C4-O5-C6 92°; C4-O5-C6-C7 0°	0.027

## c1coc(-c2cc(C3CC3)[nH]n2)c1

conformer	shape	ΔE (eV)
1	O3-C4-C5-C6 -1°; C6-C7-C8-C9 -26°	0.000
2	O3-C4-C5-C6 1°; C6-C7-C8-C9 -35°	0.001
3	O3-C4-C5-C6 0°; C6-C7-C8-C9 34°	0.004
4	O3-C4-C5-C6 -179°; C6-C7-C8-C9 124°	0.070